## Electron affinities of radicals, calculated (gas phase, 298.15 K, machine-learned potential, ±0.5 kcal/mol)

radical	anion	electron affinity (kcal/mol)
COOCCCC[NH]	COOCCCC[NH-]	22.1